Tautomers, computed (isolated molecules, 298.15 K, ±1.7 to 4 kJ/mol)

| tautomer A | tautomer B | ΔH (A to B) (kJ/mol) | ΔG (A to B) (kJ/mol) |
| --- | --- | --- | --- |
| Cc1cnc(C(N)=O)o1 | C=c1cnc(=C(N)O)o1 | 147 | 151 |
| Cc1cnc(C(N)=O)o1 | Cc1cnc(C(=N)O)o1 | 54 | 56 |
| Cc1cnc(CC2(OC(F)(F)F)CNCC3CCCCC32)nc1 | CC1=CNC(=CC2(OC(F)(F)F)CNCC3CCCCC32)N=C1 | 80 | 81 |